**Calculated geometry (gas phase, Å, at the energy minimum)**

OB(O)CNc1cnccn1, C5H8BN3O2:

19
C5H8BN3O2
O -0.22 -2.42 -0.35
B -1.48 -1.98 -0.11
O -2.48 -2.87 0.15
C -1.88 -0.44 -0.18
N -1.08 0.46 0.66
C 0.19 0.84 0.34
C 0.76 1.99 0.94
N 1.99 2.39 0.67
C 2.69 1.64 -0.21
C 2.15 0.52 -0.79
N 0.89 0.11 -0.52
H 0.35 -1.66 -0.55
H -2.15 -3.77 0.13
H -2.91 -0.33 0.15
H -1.84 -0.10 -1.22
H -1.59 1.15 1.18
H 0.19 2.58 1.64
H 3.70 1.96 -0.43
H 2.71 -0.08 -1.49

Rotational constants (GHz): 2.909, 0.630, 0.538

OB(O)CNc1nn[nH]n1, C2H6BN5O2:

16
C2H6BN5O2
O -0.90 0.69 -1.77
B -0.41 1.65 -0.95
O -0.41 2.94 -1.37
C 0.12 1.39 0.53
N 1.06 0.27 0.68
C 0.62 -1.01 0.65
N 1.30 -2.04 1.24
N 0.63 -3.12 0.96
N -0.40 -2.75 0.24
N -0.47 -1.43 0.02
H -0.92 -0.18 -1.35
H -0.79 3.03 -2.24
H 0.64 2.29 0.85
H -0.74 1.27 1.21
H 1.77 0.40 1.39
H -1.09 -3.39 -0.09

Rotational constants (GHz): 3.646, 0.766, 0.653

OB(O)CO[C@H]1CCCCNC1, C7H16BNO3:

28
C7H16BNO3
O -0.29 -0.94 -3.33
B -0.34 0.41 -3.26
O 0.31 1.17 -4.19
C -1.17 1.11 -2.11
O -1.54 0.16 -1.10
C -0.51 -0.05 -0.14
C -0.49 1.02 0.93
C 0.88 1.19 1.59
C 1.30 0.05 2.51
C 1.20 -1.35 1.91
N -0.16 -1.81 1.67
C -0.75 -1.47 0.39
H -0.82 -1.32 -2.62
H 0.73 0.63 -4.86
H -0.64 1.97 -1.67
H -2.10 1.51 -2.52
H 0.46 -0.02 -0.66
H -0.77 1.97 0.47
H -1.26 0.81 1.68
H 1.62 1.30 0.79
H 0.89 2.12 2.16
H 2.32 0.22 2.85
H 0.68 0.07 3.41
H 1.69 -2.06 2.59
H 1.75 -1.41 0.97
H -0.76 -1.51 2.43
H -1.83 -1.59 0.48
H -0.41 -2.18 -0.36

Rotational constants (GHz): 1.656, 0.479, 0.447

OB(O)CO[C@H]1CCCSC1, C6H13BO3S:

24
C6H13BO3S
O 4.20 0.97 1.77
B 2.85 0.81 1.79
O 2.15 1.03 2.93
C 2.11 0.35 0.47
O 0.72 0.26 0.77
C -0.08 -0.29 -0.27
C -1.40 -0.69 0.37
C -2.36 -1.34 -0.62
C -2.71 -0.42 -1.78
S -1.25 0.03 -2.74
C -0.28 0.72 -1.39
H 4.55 1.24 2.62
H 1.22 0.86 2.76
H 2.48 -0.63 0.14
H 2.30 1.06 -0.34
H 0.42 -1.17 -0.67
H -1.19 -1.36 1.20
H -1.85 0.21 0.80
H -3.28 -1.61 -0.09
H -1.93 -2.26 -1.01
H -3.39 -0.91 -2.48
H -3.19 0.49 -1.42
H 0.67 1.02 -1.83
H -0.77 1.62 -0.99

Rotational constants (GHz): 2.393, 0.392, 0.352

OB(O)CO[C@H]1CCSCNC1, C6H14BNO3S:

26
C6H14BNO3S
O -1.84 2.35 3.74
B -1.21 2.28 2.54
O -0.79 3.41 1.92
C -0.97 0.87 1.87
O -0.32 1.09 0.62
C 0.17 -0.09 -0.00
C -0.99 -0.98 -0.43
C -0.65 -2.04 -1.48
S 0.91 -2.91 -1.23
C 2.01 -1.70 -2.06
N 2.25 -0.44 -1.41
C 1.09 0.39 -1.14
H -1.93 3.25 4.05
H -0.37 3.18 1.09
H -1.91 0.34 1.74
H -0.34 0.24 2.52
H 0.79 -0.63 0.72
H -1.40 -1.48 0.45
H -1.78 -0.33 -0.83
H -1.43 -2.80 -1.50
H -0.62 -1.60 -2.48
H 1.59 -1.51 -3.04
H 2.96 -2.22 -2.18
H 2.78 -0.57 -0.56
H 0.52 0.51 -2.07
H 1.44 1.38 -0.86

Rotational constants (GHz): 1.926, 0.336, 0.306

OB(O)COc1ccc(C(F)F)cc1, C8H9BF2O3:

23
C8H9BF2O3
O 1.43 3.16 2.32
B 1.67 1.91 1.86
O 2.59 1.70 0.88
C 0.89 0.70 2.54
O 0.99 -0.51 1.79
C 0.25 -0.61 0.66
C -0.58 0.40 0.16
C -1.29 0.19 -1.01
C -1.19 -1.01 -1.70
C -1.96 -1.23 -2.95
F -3.30 -1.16 -2.72
F -1.69 -0.26 -3.87
C -0.36 -2.02 -1.20
C 0.35 -1.82 -0.03
H 1.98 3.82 1.88
H 2.66 0.77 0.64
H 1.35 0.47 3.50
H -0.16 0.94 2.74
H -0.68 1.34 0.68
H -1.93 0.97 -1.40
H -1.75 -2.19 -3.42
H -0.28 -2.96 -1.73
H 1.00 -2.59 0.37

Rotational constants (GHz): 1.475, 0.305, 0.282